Conformers (calculated, gas phase, atoms numbered as in the SMILES, hydrogens last, machine-learned potential, ±0.4 kJ/mol)

CO/C(CBr)=N\Cc1ccc([N+](=O)[O-])cc1:

conformer: shape, ΔE (kJ/mol)
1: C1-O2-C3-C4 13°; O2-C3-C4-Br5 74°; C3-N6-C7-C8 176°; N6-C7-C8-C9 -167°; C10-C11-N12-O13 0°, 0.00
2: C1-O2-C3-C4 -12°; O2-C3-C4-Br5 -74°; C3-N6-C7-C8 -180°; N6-C7-C8-C9 157°; C10-C11-N12-O13 -1°, 0.30
3: C1-O2-C3-C4 -12°; O2-C3-C4-Br5 -75°; C3-N6-C7-C8 79°; N6-C7-C8-C9 45°; C10-C11-N12-O13 0°, 2.08
4: C1-O2-C3-C4 -12°; O2-C3-C4-Br5 -75°; C3-N6-C7-C8 76°; N6-C7-C8-C9 -130°; C10-C11-N12-O13 -180°, 2.10
5: C1-O2-C3-C4 15°; O2-C3-C4-Br5 73°; C3-N6-C7-C8 85°; N6-C7-C8-C9 67°; C10-C11-N12-O13 0°, 2.32

CN(C)[C@@H]1C[C@@H](C(F)(F)F)CC[C@@H]1Br:

1: C1-N2-C4-C5 -64°; C5-C6-C7-F8 -56°; N2 on C4 equatorial; C7 on C6 axial; Br14 on C13 axial, 0.00
2: C1-N2-C4-C5 -176°; C5-C6-C7-F8 -54°; N2 on C4 equatorial; C7 on C6 axial; Br14 on C13 axial, 5.14
3: C1-N2-C4-C5 35°; C5-C6-C7-F8 -56°; N2 on C4 equatorial; C7 on C6 axial; Br14 on C13 axial, 6.00
4: C1-N2-C4-C5 -59°; C5-C6-C7-F8 -55°, 14.66
5: C1-N2-C4-C5 -80°; C5-C6-C7-F8 -178°; N2 on C4 axial; C7 on C6 equatorial; Br14 on C13 equatorial, 16.00

CN(C)[C@@H]1C[C@@H](C(F)(F)F)CC[C@H]1Br:

1: C1-N2-C4-C5 -54°; C5-C6-C7-F8 60°; N2 on C4 axial; C7 on C6 equatorial; Br14 on C13 axial, 0.00
2: C1-N2-C4-C5 -74°; C5-C6-C7-F8 -57°; N2 on C4 equatorial; C7 on C6 axial; Br14 on C13 equatorial, 13.25
3: C1-N2-C4-C5 -48°; C5-C6-C7-F8 66°, 20.28
4: C1-N2-C4-C5 -176°; C5-C6-C7-F8 -61°, 26.80

CN(C)[C@@H]1C[C@H](C(F)(F)F)CC[C@H]1Br:

1: C1-N2-C4-C5 55°; C5-C6-C7-F8 -61°; N2 on C4 equatorial; C7 on C6 equatorial; Br14 on C13 equatorial, 0.00
2: C1-N2-C4-C5 -143°; C5-C6-C7-F8 178°; N2 on C4 equatorial; C7 on C6 equatorial; Br14 on C13 equatorial, 1.99
3: C1-N2-C4-C5 -43°; C5-C6-C7-F8 -179°, 14.96

C[Si](C)(C)C#C[C@@]12CSCCC[C@@H]1[C@@H](O)[C@H](/C=C/[C@H]1CCCO1)C2:

1: C13-C14-O15-H44 171°; C14-C16-C17-C18 110°; C17-C18-C19-C20 123°, 0.00
2: C13-C14-O15-H44 177°; C14-C16-C17-C18 112°; C17-C18-C19-C20 -112°, 3.22
3: C13-C14-O15-H44 178°; C14-C16-C17-C18 115°; C17-C18-C19-C20 -112°, 4.82
4: C13-C14-O15-H44 175°; C14-C16-C17-C18 109°; C17-C18-C19-C20 119°, 5.24
5: C13-C14-O15-H44 175°; C14-C16-C17-C18 115°; C17-C18-C19-C20 124°, 5.28

CCc1c[nH]c2cc(C#N)ccc12:

1: C1-C2-C3-C4 107°, 0.00
2: C1-C2-C3-C4 -59°, 4.61